Reaction thermochemistry (calculated, isolated molecules, 298.15 K, ±0.4 to 0.9 kcal/mol):

reaction: type | heat of reaction (kcal/mol)
- NC(=O)CC(N)(O)c1ccc(F)c([N+](=O)[O-])c1 + O → NC(=O)CC(N)(O)c1ccc(F)cc1 + O[N+](=O)[O-]: reverse of the nitration of the aromatic ring with nitric acid | 24.0
- NC(=O)C(Cl)C(N)(O)c1ccc(F)cc1 + Cl → NC(=O)CC(N)(O)c1ccc(F)cc1 + ClCl: reverse of the chlorination of a saturated carbon | 25.9
- Cc1ccc(F)cc1 + NC(=O)CC(N)O → NC(=O)CC(N)(O)c1ccc(F)cc1 + C: reverse of the exchange of groups with methane | -6.9
- NC(=O)CC(N)(O)c1ccc(F)cc1[N+](=O)[O-] + O → NC(=O)CC(N)(O)c1ccc(F)cc1 + O[N+](=O)[O-]: reverse of the nitration of the aromatic ring with nitric acid | 24.9
- NC(=O)CC(N)(O)c1ccc(F)c(Cl)c1 + Cl → NC(=O)CC(N)(O)c1ccc(F)cc1 + ClCl: reverse of the chlorination of the aromatic ring | 27.0
- N + NC(O)(CC(=O)O)c1ccc(F)cc1 → NC(=O)CC(N)(O)c1ccc(F)cc1 + O: reverse of the hydrolysis of the C(=O)-N bond | -2.3
- NC(=O)C=C(N)c1ccc(F)cc1 + O → NC(=O)CC(N)(O)c1ccc(F)cc1: reverse of the loss of water | -4.8
- CCC(N)(O)c1ccc(F)cc1 + NC=O → NC(=O)CC(N)(O)c1ccc(F)cc1 + C: reverse of the exchange of groups with methane | -12.2
- OC(Cc1ccccc1)CC(Br)CBr → C=CCC(O)Cc1ccccc1 + BrBr: reverse of the addition of bromine to the C=C bond | 29.5
- C=CC=CCc1ccccc1 + O → C=CCC(O)Cc1ccccc1: reverse of the loss of water | -7.9
- C=CCC(O)Cc1cccc([N+](=O)[O-])c1 + O → C=CCC(O)Cc1ccccc1 + O[N+](=O)[O-]: reverse of the nitration of the aromatic ring with nitric acid | 30.9
- CC(O)CC(O)Cc1ccccc1 → C=CCC(O)Cc1ccccc1 + O: reverse of the addition of water to the C=C bond | 13.1
- C=CCC(O)Cc1ccc(Cl)cc1 + Cl → C=CCC(O)Cc1ccccc1 + ClCl: reverse of the chlorination of the aromatic ring | 29.4
- CC(Br)CC(O)Cc1ccccc1 → C=CCC(O)Cc1ccccc1 + Br: reverse of the addition of hydrogen bromide to the C=C bond | 19.5
- C=CC + CC(O)Cc1ccccc1 → C=CCC(O)Cc1ccccc1 + C: reverse of the exchange of groups with methane | -2.6
- C=CCC=Cc1ccccc1 + O → C=CCC(O)Cc1ccccc1: reverse of the loss of water | -10.0
- CC + CC(C)C1CCN(C=O)CC1 → CC(C)(C)C1CCN(C=O)CC1 + C: reverse of the exchange of groups with methane | -3.9
- CC(C)(C)C1CCN(C=O)C(Cl)C1 + Cl → CC(C)(C)C1CCN(C=O)CC1 + ClCl: reverse of the chlorination of a saturated carbon | 32.7
- CC(C)C + CC1CCN(C=O)CC1 → CC(C)(C)C1CCN(C=O)CC1 + C: reverse of the exchange of groups with methane | -2.0
- CC(C)(C)C1CCN(C(=O)O)CC1 + O → CC(C)(C)C1CCN(C=O)CC1 + OO: reverse of the oxidation of the C(=O)-H group with hydrogen peroxide | 81.9
- CC(C)(CCl)C1CCN(C=O)CC1 + Cl → CC(C)(C)C1CCN(C=O)CC1 + ClCl: reverse of the chlorination of a saturated carbon | 27.7
- BCCC(C)Br → BCCC=C + Br: reverse of the addition of hydrogen bromide to the C=C bond | 23.7
- BCCCCBr → BCCC=C + Br: reverse of the addition of hydrogen bromide to the C=C bond | 17.1
- BCCC1CC=CCC1 → BCCC=C + C=CC=C: reverse of the Diels-Alder reaction with 1,3-butadiene | 39.4
- BC + C=CCC → BCCC=C + C: reverse of the exchange of groups with methane | -0.5
- BC(Cl)CC=C + Cl → BCCC=C + ClCl: reverse of the chlorination of a saturated carbon | 31.6
- BCCCCO → BCCC=C + O: reverse of the addition of water to the C=C bond | 8.3
- BCCC + C=C → BCCC=C + C: reverse of the exchange of groups with methane | -5.0
- BCCCCCl → BCCC=C + Cl: reverse of the addition of hydrogen chloride to the C=C bond | 15.0
- CCC(CBr)=NO + O → CCC(=O)CBr + NO: reverse of the oxime formation | 11.8
- O=C(CBr)CCCl + Cl → CCC(=O)CBr + ClCl: reverse of the chlorination of a saturated carbon | 27.7
- CCC(=O)C(Cl)Br + Cl → CCC(=O)CBr + ClCl: reverse of the chlorination of a saturated carbon | 25.3
- CCC(O)(CBr)OC → CCC(=O)CBr + CO: reverse of the addition of methanol to the carbonyl group | 10.9
- CCC(=O)CCl + Br → CCC(=O)CBr + Cl: reverse of the exchange of bromine for chlorine | -2.2
- CCC(CBr)=NC + O → CCC(=O)CBr + CN: reverse of the imine formation with methylamine | 1.1
- CCC(O)(C#N)CBr → CCC(=O)CBr + C#N: reverse of the addition of hydrogen cyanide to the carbonyl group | 12.6
- CCC(O)(O)CBr → CCC(=O)CBr + O: reverse of the hydration of the carbonyl group | 7.5
- COC(=O)Cc1ncon1 + O → O=C(O)Cc1ncon1 + CO: reverse of the esterification with methanol | 5.2
- CNC(=O)Cc1ncon1 + O → O=C(O)Cc1ncon1 + CN: reverse of the condensation of the acid with methylamine | 8.8
- CCc1ncon1 + O=CO → O=C(O)Cc1ncon1 + C: reverse of the exchange of groups with methane | -6.4
- O=C(O)C(Cl)c1ncon1 + Cl → O=C(O)Cc1ncon1 + ClCl: reverse of the chlorination of a saturated carbon | 21.3
- O=C(O)Cc1noc([N+](=O)[O-])n1 + O → O=C(O)Cc1ncon1 + O[N+](=O)[O-]: reverse of the nitration of the aromatic ring with nitric acid | 15.1
- O=C(O)Cc1noc(Cl)n1 + Cl → O=C(O)Cc1ncon1 + ClCl: reverse of the chlorination of the aromatic ring | 25.2